# Reaction enthalpies from bond strengths (computed, gas phase, 298.15 K, bond dissociation enthalpies in kJ/mol, ±3 kJ/mol)

COC(=O)CNc1cccc(C(N)=O)c1 + Cl → COC(=O)C(Cl)Nc1cccc(C(N)=O)c1 + [H][H]: ΔH 58.9 kJ/mol
  broken: C-H in COC(=O)CNc1cccc(C(N)=O)c1 333.8, Cl-H in Cl 431.1
  formed: C-Cl in COC(=O)C(Cl)Nc1cccc(C(N)=O)c1 270.6, H-H in [H][H] 435.4